Computed vibrations of [N-]=[N+]=NC(=O)[C@@H]1CCC[C@H]([N+](=O)[O-])C1, C7H10N4O3 (isolated molecules, harmonic)

Frequencies (harmonic, cm-1): 23, 31, 69, 73, 121, 151, 167, 220, 262, 282, 309, 330, 376, 466, 505, 514, 553, 583, 686, 732, 746, 790, 824, 868, 897, 916, 927, 955, 966, 1026, 1062, 1093, 1105, 1125, 1168, 1182, 1216, 1234, 1282, 1290, 1306, 1329, 1336, 1375, 1381, 1386, 1390, 1406, 1422, 1493, 1496, 1499, 1514, 1611, 1770, 2213, 3027, 3032, 3041, 3053, 3064, 3094, 3097, 3104, 3110, 3124
Zero-point energy: 116.9 kcal/mol
Entropy at 298.15 K (vibrations below 60 cm^-1 counted as 60): 476.4 J/(mol K)
Rotational constants (GHz): 1.613, 0.326, 0.292